## Geometry (calculated, isolated molecules, Å, at the energy minimum)

### CC(=O)NN1CC[C@@H](c2ccccc2)C1, C12H16N2O

Rotational constants (GHz): 1.609, 0.281, 0.266

31
CC(=O)NN1CC[C@@H](c2ccccc2)C1
C -0.35 4.25 2.31
C -0.35 3.05 1.39
O -1.38 2.49 1.04
N 0.88 2.65 0.98
N 1.09 1.57 0.13
C 0.57 1.79 -1.23
C 0.32 0.38 -1.73
C -0.27 -0.31 -0.50
C -0.30 -1.81 -0.54
C 0.88 -2.55 -0.71
C 0.85 -3.93 -0.75
C -0.35 -4.62 -0.61
C -1.53 -3.90 -0.44
C -1.50 -2.51 -0.40
C 0.57 0.28 0.64
H 0.65 4.59 2.56
H -0.88 3.98 3.23
H -0.90 5.05 1.83
H 1.70 3.10 1.33
H -0.36 2.35 -1.21
H 1.31 2.33 -1.82
H 1.27 -0.10 -2.01
H -0.34 0.34 -2.59
H -1.29 0.06 -0.37
H 1.82 -2.03 -0.82
H 1.77 -4.49 -0.88
H -0.37 -5.70 -0.64
H -2.47 -4.42 -0.33
H -2.42 -1.95 -0.27
H 1.41 -0.38 0.88
H -0.02 0.42 1.54

### CN(CC(N)=O)c1onc(C(=O)c2ncccn2)c1F, C11H10FN5O3

Rotational constants (GHz): 0.857, 0.147, 0.134

30
CN(CC(N)=O)c1onc(C(=O)c2ncccn2)c1F
C 1.77 0.41 -3.09
N 1.76 -0.37 -1.86
C 1.86 -1.81 -2.08
C 3.27 -2.28 -2.39
N 4.26 -1.47 -1.97
O 3.45 -3.34 -2.97
C 0.87 0.04 -0.90
O 0.81 -0.68 0.24
N -0.10 -0.10 1.12
C -0.55 0.97 0.51
C -1.48 1.89 1.21
O -1.53 3.06 0.92
C -2.38 1.30 2.27
N -3.03 0.19 1.92
C -3.88 -0.29 2.83
C -4.03 0.30 4.07
C -3.28 1.44 4.32
N -2.46 1.96 3.42
C 0.03 1.11 -0.77
F -0.23 2.06 -1.66
H 0.86 0.26 -3.67
H 1.86 1.47 -2.85
H 2.63 0.11 -3.68
H 1.22 -2.13 -2.91
H 1.54 -2.34 -1.18
H 4.04 -0.65 -1.43
H 5.21 -1.79 -2.05
H -4.43 -1.18 2.55
H -4.71 -0.11 4.81
H -3.35 1.96 5.27

### C=C/C=C(\C(=C)C)C(=O)[SiH3], C8H12OSi

Rotational constants (GHz): 1.181, 0.919, 0.569

22
C=C/C=C(\C(=C)C)C(=O)[SiH3]
C 3.11 0.30 1.17
C 2.07 -0.15 0.45
C 0.72 0.36 0.65
C -0.39 -0.04 -0.01
C -0.39 -1.11 -1.04
C -0.10 -2.37 -0.71
C -0.73 -0.70 -2.45
C -1.68 0.62 0.30
O -2.71 0.29 -0.26
Si -1.81 2.03 1.61
H 4.11 -0.08 1.01
H 2.97 1.04 1.95
H 2.21 -0.90 -0.31
H 0.63 1.14 1.39
H 0.13 -2.65 0.31
H -0.11 -3.16 -1.45
H -0.70 -1.56 -3.12
H -1.73 -0.26 -2.48
H -0.03 0.05 -2.81
H -1.38 1.56 2.94
H -3.23 2.43 1.64
H -0.96 3.18 1.23

### O=C1OC[C@@H](Cc2ccccc2)[C@H]1C(F)F, C12H12F2O2

Rotational constants (GHz): 1.054, 0.294, 0.268

28
O=C1OC[C@@H](Cc2ccccc2)[C@H]1C(F)F
O 1.08 -1.35 4.22
C 0.75 -1.10 3.10
O 0.34 -2.03 2.22
C -0.10 -1.41 0.99
C 0.57 -0.03 0.96
C -0.16 0.97 0.07
C -0.18 0.50 -1.36
C -1.33 -0.08 -1.91
C -1.33 -0.57 -3.21
C -0.18 -0.48 -3.99
C 0.97 0.10 -3.45
C 0.96 0.58 -2.15
C 0.72 0.29 2.45
C -0.38 1.08 3.11
F -0.39 2.36 2.66
F -1.60 0.55 2.82
H 0.20 -2.05 0.17
H -1.18 -1.33 1.02
H 1.58 -0.16 0.56
H -1.18 1.12 0.43
H 0.34 1.94 0.13
H -2.23 -0.15 -1.31
H -2.22 -1.01 -3.62
H -0.17 -0.85 -5.00
H 1.87 0.18 -4.05
H 1.86 1.04 -1.74
H 1.65 0.79 2.68
H -0.28 1.10 4.20

### COC[C@@H](c1ccccc1)[Si](C)(C)C, C12H20OSi

Rotational constants (GHz): 0.801, 0.476, 0.364

34
COC[C@@H](c1ccccc1)[Si](C)(C)C
C 1.03 2.56 2.36
O 0.48 1.57 1.52
C 1.13 1.54 0.26
C 0.49 0.48 -0.63
C 0.98 -0.92 -0.37
C 1.15 -1.41 0.92
C 1.58 -2.72 1.14
C 1.83 -3.56 0.06
C 1.65 -3.09 -1.23
C 1.23 -1.78 -1.44
Si -1.41 0.57 -0.61
C -2.01 -0.32 -2.14
C -2.13 -0.25 0.89
C -1.92 2.37 -0.70
H 0.48 2.54 3.30
H 0.92 3.56 1.91
H 2.09 2.38 2.55
H 1.03 2.53 -0.21
H 2.20 1.34 0.41
H 0.77 0.74 -1.66
H 0.95 -0.76 1.77
H 1.72 -3.08 2.15
H 2.17 -4.58 0.23
H 1.85 -3.73 -2.08
H 1.10 -1.41 -2.46
H -1.67 -1.36 -2.14
H -3.10 -0.33 -2.18
H -1.64 0.15 -3.06
H -1.79 0.24 1.80
H -1.84 -1.30 0.94
H -3.22 -0.21 0.86
H -3.01 2.46 -0.77
H -1.60 2.91 0.19
H -1.49 2.87 -1.57

### Nc1cncc(CO)c1, C6H8N2O

Rotational constants (GHz): 2.899, 1.223, 0.898

17
Nc1cncc(CO)c1
N -2.35 -1.39 -0.69
C -1.42 -0.55 -0.08
C -1.71 0.06 1.15
N -0.85 0.82 1.81
C 0.36 1.02 1.27
C 0.74 0.47 0.05
C 2.11 0.72 -0.51
O 2.80 -0.48 -0.83
C -0.17 -0.33 -0.63
H -2.26 -1.47 -1.69
H -3.31 -1.22 -0.42
H -2.68 -0.10 1.61
H 1.04 1.64 1.83
H 2.05 1.27 -1.45
H 2.69 1.33 0.19
H 2.84 -1.02 -0.04
H 0.11 -0.79 -1.57